# Bond dissociation enthalpy by substituent, calculated (gas phase, 298.15 K, from a machine-learned potential, ±2 kJ/mol)

substituent    molecule              product                       bond dissociation enthalpy (kJ/mol)
tert-butyl     CSCC(C)CC(C)(C)C      CSC[CH]CC(C)(C)C + [CH3]      356
bromo          CSCC(C)CBr            CSC[CH]CBr + [CH3]            358
benzyl         CSCC(C)CCc1ccccc1     CSC[CH]CCc1ccccc1 + [CH3]     361
methylthio     CSCC(C)CSC            CSC[CH]CSC + [CH3]            361
aminomethyl    CSCC(C)CCN            CSC[CH]CCN + [CH3]            362
isopropyl      CSCC(C)CC(C)C         CSC[CH]CC(C)C + [CH3]         364
dimethylamino  CSCC(C)CN(C)C         CSC[CH]CN(C)C + [CH3]         364
H              CSCC(C)C              C[CH]CSC + [CH3]              364
cyclopropyl    CSCC(C)CC1CC1         CSC[CH]CC1CC1 + [CH3]         365
phenyl         CSCC(C)Cc1ccccc1      CSC[CH]Cc1ccccc1 + [CH3]      365
vinyl          C=CCC(C)CSC           C=CC[CH]CSC + [CH3]           366
hydroxy        CSCC(C)CO             CSC[CH]CO + [CH3]             367
amino          CSCC(C)CN             CSC[CH]CN + [CH3]             367
nitro          CSCC(C)C[N+](=O)[O-]  CSC[CH]C[N+](=O)[O-] + [CH3]  368
carboxy        CSCC(C)CC(=O)O        CSC[CH]CC(=O)O + [CH3]        368
carbamoyl      CSCC(C)CC(N)=O        CSC[CH]CC(N)=O + [CH3]        369
acetamido      CSCC(C)CNC(C)=O       CSC[CH]CNC(C)=O + [CH3]       370
methoxy        COCC(C)CSC            COC[CH]CSC + [CH3]            370
fluoro         CSCC(C)CF             CSC[CH]CF + [CH3]             370
cyano          CSCC(C)CC#N           CSC[CH]CC#N + [CH3]           374

substituent      molecule                              product                           bond dissociation enthalpy (kJ/mol)
hydroxy          CC(=O)Nc1ncccc1O                      CC(=O)Nc1nc[c]cc1O + [H]          475
amino            CC(=O)Nc1ncccc1N                      CC(=O)Nc1nc[c]cc1N + [H]          476
dimethylamino    CC(=O)Nc1ncccc1N(C)C                  CC(=O)Nc1nc[c]cc1N(C)C + [H]      476
ethyl            CCc1cccnc1NC(C)=O                     CCc1c[c]cnc1NC(C)=O + [H]         476
benzyl           CC(=O)Nc1ncccc1Cc1ccccc1              CC(=O)Nc1nc[c]cc1Cc1ccccc1 + [H]  477
hydroxymethyl    CC(=O)Nc1ncccc1CO                     CC(=O)Nc1nc[c]cc1CO + [H]         477
acetamido        CC(=O)Nc1cccnc1NC(C)=O                CC(=O)Nc1c[c]cnc1NC(C)=O + [H]    477
vinyl            C=Cc1cccnc1NC(C)=O                    C=Cc1c[c]cnc1NC(C)=O + [H]        478
cyclopropyl      CC(=O)Nc1ncccc1C1CC1                  CC(=O)Nc1nc[c]cc1C1CC1 + [H]      478
methylthio       CSc1cccnc1NC(C)=O                     CSc1c[c]cnc1NC(C)=O + [H]         478
H                2-acetamidopyridine, CC(=O)Nc1ccccn1  CC(=O)Nc1cc[c]cn1 + [H]           478
phenyl           CC(=O)Nc1ncccc1-c1ccccc1              CC(=O)Nc1nc[c]cc1-c1ccccc1 + [H]  478
acetoxy          CC(=O)Nc1ncccc1OC(C)=O                CC(=O)Nc1nc[c]cc1OC(C)=O + [H]    479
bromo            CC(=O)Nc1ncccc1Br                     CC(=O)Nc1nc[c]cc1Br + [H]         479
chloro           CC(=O)Nc1ncccc1Cl                     CC(=O)Nc1nc[c]cc1Cl + [H]         480
ethynyl          C#Cc1cccnc1NC(C)=O                    C#Cc1c[c]cnc1NC(C)=O + [H]        480
methoxycarbonyl  COC(=O)c1cccnc1NC(C)=O                COC(=O)c1c[c]cnc1NC(C)=O + [H]    481
formyl           CC(=O)Nc1ncccc1C=O                    CC(=O)Nc1nc[c]cc1C=O + [H]        482
trifluoromethyl  CC(=O)Nc1ncccc1C(F)(F)F               CC(=O)Nc1nc[c]cc1C(F)(F)F + [H]   482
cyano            CC(=O)Nc1ncccc1C#N                    CC(=O)Nc1nc[c]cc1C#N + [H]        483

substituent      molecule                      product                         bond dissociation enthalpy (kJ/mol)
tert-butyl       CC(C)(C)c1ccc(C#N)nc1         CC(C)(C)c1[c]cc(C#N)nc1 + [H]   467
dimethylamino    CN(C)c1ccc(C#N)nc1            CN(C)c1[c]cc(C#N)nc1 + [H]      467
vinyl            C=Cc1ccc(C#N)nc1              C=Cc1[c]cc(C#N)nc1 + [H]        470
methyl           Cc1ccc(C#N)nc1                Cc1[c]cc(C#N)nc1 + [H]          471
ethyl            CCc1ccc(C#N)nc1               CCc1[c]cc(C#N)nc1 + [H]         471
phenyl           N#Cc1ccc(-c2ccccc2)cn1        N#Cc1c[c]c(-c2ccccc2)cn1 + [H]  472
H                2-cyanopyridine, N#Cc1ccccn1  N#Cc1c[c]ccn1 + [H]             472
benzyl           N#Cc1ccc(Cc2ccccc2)cn1        N#Cc1c[c]c(Cc2ccccc2)cn1 + [H]  473
aminomethyl      N#Cc1ccc(CN)cn1               N#Cc1c[c]c(CN)cn1 + [H]         474
mercapto         N#Cc1ccc(S)cn1                N#Cc1c[c]c(S)cn1 + [H]          474
formyl           N#Cc1ccc(C=O)cn1              N#Cc1c[c]c(C=O)cn1 + [H]        477
ethynyl          C#Cc1ccc(C#N)nc1              C#Cc1[c]cc(C#N)nc1 + [H]        478
methoxycarbonyl  COC(=O)c1ccc(C#N)nc1          COC(=O)c1[c]cc(C#N)nc1 + [H]    478
bromo            N#Cc1ccc(Br)cn1               N#Cc1c[c]c(Br)cn1 + [H]         478
trifluoromethyl  N#Cc1ccc(C(F)(F)F)cn1         N#Cc1c[c]c(C(F)(F)F)cn1 + [H]   479
carboxy          N#Cc1ccc(C(=O)O)cn1           N#Cc1c[c]c(C(=O)O)cn1 + [H]     479
chloro           N#Cc1ccc(Cl)cn1               N#Cc1c[c]c(Cl)cn1 + [H]         480
cyano            N#Cc1ccc(C#N)nc1              N#Cc1[c]cc(C#N)nc1 + [H]        481
acetoxy          CC(=O)Oc1ccc(C#N)nc1          CC(=O)Oc1[c]cc(C#N)nc1 + [H]    481
fluoro           N#Cc1ccc(F)cn1                N#Cc1c[c]c(F)cn1 + [H]          484